**Calculated conformers (gas phase, atoms numbered as in the SMILES, hydrogens last, from a machine-learned potential, ±0.1 kcal/mol)**

CN[C@@H]1NC[C@H](N(C)C)C[C@]1(C)C#N:

conformer: shape, relative energy (kcal/mol)
1: C1-N2-C3-N4 -58°; C5-C6-N7-C8 60°; N2 on C3 axial; N7 on C6 equatorial; C12 on C11 axial; C13 on C11 equatorial, 0.00
2: C1-N2-C3-N4 -58°; C5-C6-N7-C8 159°; N2 on C3 axial; N7 on C6 equatorial; C12 on C11 axial; C13 on C11 equatorial, 0.44
3: C1-N2-C3-N4 -139°; C5-C6-N7-C8 157°; N2 on C3 axial; N7 on C6 equatorial; C12 on C11 axial; C13 on C11 equatorial, 1.22
4: C1-N2-C3-N4 -138°; C5-C6-N7-C8 60°; N2 on C3 axial; N7 on C6 equatorial; C12 on C11 axial; C13 on C11 equatorial, 1.31
5: C1-N2-C3-N4 -62°; C5-C6-N7-C8 78°, 3.99

O=S(=O)(Nc1cnsn1)[C@@H]1CC[C@@H]2CCCC[C@H]21:

1: O1-S2-N4-C5 55°; S2-N4-C5-C6 -43°; O1-S2-C10-C11 -175°; C12 on C13 equatorial; C10 on C18 equatorial, 0.00
2: O1-S2-N4-C5 179°; S2-N4-C5-C6 36°; O1-S2-C10-C11 66°; C12 on C13 equatorial; C10 on C18 equatorial, 0.05
3: O1-S2-N4-C5 173°; S2-N4-C5-C6 -46°; O1-S2-C10-C11 174°; C12 on C13 equatorial; C10 on C18 equatorial, 0.56
4: O1-S2-N4-C5 -21°; S2-N4-C5-C6 -6°; O1-S2-C10-C11 174°; C12 on C13 equatorial; C10 on C18 equatorial, 0.62

CN[C@H]1CC[C@H](N(C(=O)O)[C@@H](C)NC(C)=O)CC1:

1: C1-N2-C3-C4 76°; C5-C6-N7-C8 -62°; C6-N7-C8-O9 176°; N7-C8-O10-H29 180°; C6-N7-C11-C12 114°, 0.00
2: C1-N2-C3-C4 171°; C5-C6-N7-C8 -56°; C6-N7-C8-O9 174°; N7-C8-O10-H29 179°; C6-N7-C11-C12 117°, 0.75
3: C1-N2-C3-C4 175°; C5-C6-N7-C8 92°; C6-N7-C8-O9 -2°; N7-C8-O10-H29 179°; C6-N7-C11-C12 -85°; N2 on C3 equatorial; N7 on C6 equatorial, 0.80
4: C1-N2-C3-C4 78°; C5-C6-N7-C8 124°; C6-N7-C8-O9 -3°; N7-C8-O10-H29 179°; C6-N7-C11-C12 113°, 0.97
5: C1-N2-C3-C4 66°; C5-C6-N7-C8 -56°; C6-N7-C8-O9 173°; N7-C8-O10-H29 179°; C6-N7-C11-C12 120°, 1.39

C[Si](C)(C)[C@@]12CCC[C@@H]1[C@@H](CN[C@@H]1CCCCO1)CC2:

1: C1-Si2-C5-C6 -64°; C9-C10-C11-N12 -179°; C10-C11-N12-C13 179°; C11-N12-C13-C14 -170°; N12 on C13 axial, 0.00
2: C1-Si2-C5-C6 -61°; C9-C10-C11-N12 -177°; C10-C11-N12-C13 175°; C11-N12-C13-C14 -178°; N12 on C13 equatorial, 0.26
3: C1-Si2-C5-C6 -59°; C9-C10-C11-N12 -63°; C10-C11-N12-C13 104°; C11-N12-C13-C14 -174°; N12 on C13 equatorial, 1.53
4: C1-Si2-C5-C6 62°; C9-C10-C11-N12 62°; C10-C11-N12-C13 -167°; C11-N12-C13-C14 -169°; N12 on C13 axial, 1.64
5: C1-Si2-C5-C6 -58°; C9-C10-C11-N12 -64°; C10-C11-N12-C13 -178°; C11-N12-C13-C14 -167°; N12 on C13 axial, 2.26